Bonds broken and formed, calculated (gas phase, 298.15 K, bond dissociation enthalpies in kcal/mol, ±0.5 kcal/mol)

c1ccc(CCCCCCC2CC2)cc1 + chloromethane (CCl) → CCCCC1CC1 + ClCCCc1ccccc1; broken C-C in c1ccc(CCCCCCC2CC2)cc1 88.9, C-Cl in chloromethane (CCl) 83.6; formed C-C in CCCCC1CC1 89.3, C-Cl in ClCCCc1ccccc1 86.0; ΔH 172.5 - 175.3 = -2.8 kcal/mol

BrCCCCC1CC1 + methane (C) → CCCCCC1CC1 + hydrogen bromide (Br); broken C-Br in BrCCCCC1CC1 71.4, C-H in methane (C) 104.7; formed C-C in CCCCCC1CC1 89.4, Br-H in hydrogen bromide (Br) 87.2; ΔH 176.1 - 176.6 = -0.5 kcal/mol

BrCCCCCc1ccccc1 + bromine (BrBr) → hydrogen bromide (Br) + BrCCC(Br)CCc1ccccc1; broken H-C in BrCCCCCc1ccccc1 99.5, Br-Br in bromine (BrBr) 46.0; formed H-Br in hydrogen bromide (Br) 87.2, C-Br in BrCCC(Br)CCc1ccccc1 73.4; ΔH 145.5 - 160.6 = -15.1 kcal/mol

C#CCCCCC(N)=O + bromine (BrBr) → NC(=O)CCCCBr + bromoacetylene (C#CBr); broken C-C in C#CCCCCC(N)=O 125.6, Br-Br in bromine (BrBr) 46.0; formed C-Br in NC(=O)CCCCBr 72.0, C-Br in bromoacetylene (C#CBr) 95.3; ΔH 171.6 - 167.3 = 4.3 kcal/mol

C#CCCCCCC + ammonia (N) → ethylamine (CCN) + C#CCCCC; broken C-C in C#CCCCCCC 88.1, N-H in ammonia (N) 107.2; formed C-N in ethylamine (CCN) 85.1, C-H in C#CCCCC 101.4; ΔH 195.3 - 186.5 = 8.8 kcal/mol